Isomers, calculated (isolated molecules, 298.15 K)

C9H12O2S (±0.02 eV)

isomer: enthalpy above the lowest of these (eV)
CSc1ccc(CCO)c(O)c1: 0.779
CC(=O)Oc1ccc(C(C)C)s1: 0.768
COC(=O)c1ccc(C(C)C)s1: 0.518
CC(C)(C)c1ccc(C(=O)O)s1: 0.000

C9H14O3 (±0.01 eV)

COC(=O)[C@@H]1C[C@@H](C)CCC1=O: 0.027
COC(=O)[C@@H]1C[C@H](C)CCC1=O: 0.000

C10H19F3N4O3 (±0.013 eV)

CC(=O)N[C@@H]1C[C@@](C)(N)C[C@@H](NN)[C@@H](OC(F)(F)F)O1: 0.121
CC(=O)N[C@@H]1C[C@@](C)(N)C[C@H](NN)[C@H](OC(F)(F)F)O1: 0.121
CC(=O)N[C@@H]1C[C@](C)(N)C[C@@H](NN)[C@H](OC(F)(F)F)O1: 0.071
CC(=O)N[C@@H]1C[C@@](C)(N)C[C@@H](NN)[C@H](OC(F)(F)F)O1: 0.000

C7H10BNOS (±0.02 eV)

CC(=O)NCBc1cccs1: 1.144
CC(=O)NBCc1cccs1: 0.000